## Vibrations (calculated, gas phase, harmonic)

### O=C(c1cc(Cl)nnn1)c1ccc(F)cc1/C=N\O, C11H6ClFN4O2

Vibrational wavenumbers, cm⁻¹: 23, 39, 68, 84, 113, 127, 145, 158, 193, 206, 227, 258, 303, 347, 375, 390, 406, 438, 451, 454, 484, 514, 533, 588, 597, 642, 705, 725, 737, 766, 798, 809, 840, 858, 886, 907, 925, 927, 949, 976, 987, 1012, 1014, 1107, 1122, 1172, 1185, 1242, 1280, 1293, 1326, 1332, 1342, 1362, 1374, 1445, 1535, 1544, 1597, 1630, 1651, 1695, 1734, 3184, 3205, 3207, 3224, 3234, 3834
Zero-point energy: 423.7 kJ/mol
Entropy at 298.15 K (vibrations below 60 cm^-1 counted as 60): 532.8 J/(mol K)
Rotational constants (GHz): 0.868, 0.184, 0.178

### O/C=C\C=N/C1CC1, C6H9NO

Vibrational wavenumbers, cm⁻¹: 82, 114, 174, 220, 280, 355, 382, 507, 550, 633, 745, 779, 821, 847, 854, 921, 943, 973, 975, 992, 1049, 1080, 1099, 1146, 1178, 1209, 1227, 1252, 1376, 1387, 1425, 1448, 1461, 1504, 1658, 1690, 3112, 3133, 3150, 3159, 3186, 3213, 3243, 3258, 3752
Zero-point energy: 374.1 kJ/mol
Entropy at 298.15 K (vibrations below 60 cm^-1 counted as 60): 364.3 J/(mol K)
Rotational constants (GHz): 3.603, 1.550, 1.203